# Conformers (calculated, isolated molecules, atoms numbered as in the SMILES, hydrogens last, from a machine-learned potential, ±0.1 kcal/mol)

## CC(C)COC(=O)OCC1CCC1

conformer	shape	relative energy (kcal/mol)
1	C1-C2-C4-O5 177°; C2-C4-O5-C6 -83°; C4-O5-C6-O7 -2°; O5-C6-O8-C9 179°; C6-O8-C9-C10 180°	0.00
2	C1-C2-C4-O5 -58°; C2-C4-O5-C6 -82°; C4-O5-C6-O7 -1°; O5-C6-O8-C9 -178°; C6-O8-C9-C10 83°	0.07
3	C1-C2-C4-O5 -62°; C2-C4-O5-C6 179°; C4-O5-C6-O7 0°; O5-C6-O8-C9 -180°; C6-O8-C9-C10 179°	0.09
4	C1-C2-C4-O5 -62°; C2-C4-O5-C6 178°; C4-O5-C6-O7 -1°; O5-C6-O8-C9 178°; C6-O8-C9-C10 -82°	0.18
5	C1-C2-C4-O5 -178°; C2-C4-O5-C6 84°; C4-O5-C6-O7 2°; O5-C6-O8-C9 -179°; C6-O8-C9-C10 -179°	0.18

## COc1ccnc(CN)n1

conformer	shape	relative energy (kcal/mol)
1	C1-O2-C3-C4 179°; N6-C7-C8-N9 4°; C7-C8-N9-H18 -54°	0.00
2	C1-O2-C3-C4 -180°; N6-C7-C8-N9 -142°; C7-C8-N9-H18 -51°	0.39
3	C1-O2-C3-C4 -180°; N6-C7-C8-N9 -27°; C7-C8-N9-H18 41°	0.81
4	C1-O2-C3-C4 179°; N6-C7-C8-N9 -147°; C7-C8-N9-H18 -170°	1.08

## CC(=O)N1C[C@H](S)CC1=O

conformer	shape	relative energy (kcal/mol)
1	C1-C2-N4-C5 -180°; C5-C6-S7-H17 -61°	0.00
2	C1-C2-N4-C5 178°; C5-C6-S7-H17 60°	0.01
3	C1-C2-N4-C5 -180°; C5-C6-S7-H17 67°	0.02
4	C1-C2-N4-C5 179°; C5-C6-S7-H17 -57°	0.13
5	C1-C2-N4-C5 -180°; C5-C6-S7-H17 172°	0.31

## FC(F)(F)O[C@H]1CC[C@H]2[C@H]1CCO[C@H]2NCN1CCCCC1

conformer	shape	relative energy (kcal/mol)
1	F1-C2-O5-C6 64°; C2-O5-C6-C7 102°; O13-C14-N15-C16 -64°; C14-N15-C16-N17 91°; N15-C16-N17-C18 -98°; C8 on C9 equatorial; C6 on C10 equatorial; N15 on C14 axial; C16 on N17 equatorial	0.00
2	F1-C2-O5-C6 -57°; C2-O5-C6-C7 109°; O13-C14-N15-C16 -65°; C14-N15-C16-N17 -76°; N15-C16-N17-C18 -70°	2.42
3	F1-C2-O5-C6 -177°; C2-O5-C6-C7 107°; O13-C14-N15-C16 -60°; C14-N15-C16-N17 -165°; N15-C16-N17-C18 -74°	6.73
4	F1-C2-O5-C6 -57°; C2-O5-C6-C7 102°; O13-C14-N15-C16 -138°; C14-N15-C16-N17 180°; N15-C16-N17-C18 70°	7.03
5	F1-C2-O5-C6 -61°; C2-O5-C6-C7 124°; O13-C14-N15-C16 -68°; C14-N15-C16-N17 173°; N15-C16-N17-C18 64°	7.23

## FC(F)(F)O[C@H]1CC[C@H]2[C@H]1CCO[C@@H]2NCN1CCCCC1

conformer	shape	relative energy (kcal/mol)
1	F1-C2-O5-C6 64°; C2-O5-C6-C7 101°; O13-C14-N15-C16 82°; C14-N15-C16-N17 -63°; N15-C16-N17-C18 79°; C8 on C9 equatorial; C6 on C10 equatorial; N15 on C14 equatorial; C16 on N17 equatorial	0.00
2	F1-C2-O5-C6 -176°; C2-O5-C6-C7 102°; O13-C14-N15-C16 77°; C14-N15-C16-N17 57°; N15-C16-N17-C18 -166°; C8 on C9 equatorial; C6 on C10 equatorial; N15 on C14 equatorial; C16 on N17 equatorial	0.56
3	F1-C2-O5-C6 60°; C2-O5-C6-C7 124°; O13-C14-N15-C16 74°; C14-N15-C16-N17 54°; N15-C16-N17-C18 -170°; C8 on C9 equatorial; C6 on C10 equatorial; N15 on C14 equatorial; C16 on N17 equatorial	0.72
4	F1-C2-O5-C6 58°; C2-O5-C6-C7 128°; O13-C14-N15-C16 -60°; C14-N15-C16-N17 -179°; N15-C16-N17-C18 69°; C8 on C9 equatorial; C6 on C10 equatorial; N15 on C14 equatorial; C16 on N17 axial	1.94
5	F1-C2-O5-C6 -177°; C2-O5-C6-C7 101°; O13-C14-N15-C16 155°; C14-N15-C16-N17 -165°; N15-C16-N17-C18 -169°; C8 on C9 equatorial; C6 on C10 equatorial; N15 on C14 equatorial; C16 on N17 equatorial	3.15

## FC(F)(F)O[C@H]1CC[C@@H]2[C@H]1CCO[C@H]2NCN1CCCCC1

conformer	shape	relative energy (kcal/mol)
1	F1-C2-O5-C6 63°; C2-O5-C6-C7 89°; O13-C14-N15-C16 -49°; C14-N15-C16-N17 -163°; N15-C16-N17-C18 -64°; C8 on C9 axial; C6 on C10 equatorial; N15 on C14 axial; C16 on N17 equatorial	0.00
2	F1-C2-O5-C6 62°; C2-O5-C6-C7 117°; O13-C14-N15-C16 -64°; C14-N15-C16-N17 -157°; N15-C16-N17-C18 -66°	1.66
3	F1-C2-O5-C6 63°; C2-O5-C6-C7 87°; O13-C14-N15-C16 -158°; C14-N15-C16-N17 -170°; N15-C16-N17-C18 -64°; C8 on C9 axial; C6 on C10 equatorial; N15 on C14 axial; C16 on N17 equatorial	2.29
4	F1-C2-O5-C6 40°; C2-O5-C6-C7 69°; O13-C14-N15-C16 53°; C14-N15-C16-N17 167°; N15-C16-N17-C18 -68°	2.84
5	F1-C2-O5-C6 62°; C2-O5-C6-C7 117°; O13-C14-N15-C16 -68°; C14-N15-C16-N17 -74°; N15-C16-N17-C18 -71°	3.54